## Proton affinities (computed, gas phase, 298.15 K, machine-learned potential, ±0.5 kcal/mol)

### CC(=O)NCC(=O)OCF

ion formed            atom  proton affinity (kcal/mol)
CC(=[OH+])NCC(=O)OCF  O     212.0

### CC(=O)NCC(=O)OCN

ion formed             atom  proton affinity (kcal/mol)
CC(=O)NCC(=O)OC[NH3+]  N     223.1
CC(=[OH+])NCC(=O)OCN   O     218.8